## Computed bond lengths and angles (isolated molecules, atoms numbered as in the SMILES, hydrogens last)

### CC(=O)Oc1c([C@@H](O)P(C)C)ccc2ncnnc12

bond,length (Å)
C1-C2,1.493
C2=O3,1.194
C2-O4,1.378
O4-C5,1.380
C5:C6,1.369
C6-C7,1.496
C7-O8,1.424
C7-P9,1.877
P9-C10,1.833
P9-C11,1.832
C6:C12,1.427
C12:C13,1.366
C13:C14,1.415
C14:N15,1.352
N15:C16,1.312
C16:N17,1.362
N17:N18,1.301
N18:C19,1.356
C19:C5,1.420
C19:C14,1.409
C1-H20,1.089
C1-H21,1.084
C1-H22,1.087
C7-H23,1.094
O8-H24,0.961
C10-H25,1.090
C10-H26,1.090
C10-H27,1.089
C11-H28,1.090
C11-H29,1.090
C11-H30,1.088
C12-H31,1.080
C13-H32,1.080
C16-H33,1.081

angle,value (degrees)
C1-C2-O3,127.3
C1-C2-O4,110.0
O3-C2-O4,122.7
C2-O4-C5,115.5
O4-C5-C6,120.9
O4-C5-C19,118.2
C6-C5-C19,120.8
C5-C6-C7,121.3
C5-C6-C12,118.5
C7-C6-C12,120.3
C6-C7-O8,107.8
C6-C7-P9,115.6
O8-C7-P9,107.9
C7-P9-C10,101.6

### N[C@@H](Cc1ccncc1)c1ccc(F)cc1

bond,length (Å)
N1-C2,1.460
C2-C3,1.537
C3-C4,1.501
C4:C5,1.394
C5:C6,1.388
C6:N7,1.336
N7:C8,1.335
C8:C9,1.391
C2-C10,1.509
C10:C11,1.395
C11:C12,1.390
C12:C13,1.384
C13-F14,1.344
C13:C15,1.382
C15:C16,1.391
C9:C4,1.392
C16:C10,1.393
N1-H17,1.012
N1-H18,1.012
C2-H19,1.098
C3-H20,1.091
C3-H21,1.091
C5-H22,1.082
C6-H23,1.082
C8-H24,1.083
C9-H25,1.082
C11-H26,1.081
C12-H27,1.080
C15-H28,1.080
C16-H29,1.083

angle,value (degrees)
N1-C2-C3,108.8
N1-C2-C10,110.3
C3-C2-C10,110.1
C2-C3-C4,111.9
C3-C4-C5,121.0
C3-C4-C9,122.0
C5-C4-C9,116.9
C4-C5-C6,119.5
C5-C6-N7,123.8
C6-N7-C8,116.5
N7-C8-C9,123.9
C8-C9-C4,119.3
C2-C10-C11,120.9
C2-C10-C16,120.1

### CCCc1ccncc1CC

bond,length (Å)
C1-C2,1.521
C2-C3,1.530
C3-C4,1.503
C4:C5,1.393
C5:C6,1.387
C6:N7,1.335
N7:C8,1.333
C8:C9,1.395
C9-C10,1.504
C10-C11,1.528
C9:C4,1.399
C1-H12,1.090
C1-H13,1.089
C1-H14,1.090
C2-H15,1.092
C2-H16,1.092
C3-H17,1.092
C3-H18,1.091
C5-H19,1.082
C6-H20,1.082
C8-H21,1.085
C10-H22,1.091
C10-H23,1.090
C11-H24,1.089
C11-H25,1.089
C11-H26,1.090

angle,value (degrees)
C1-C2-C3,112.1
C2-C3-C4,111.8
C3-C4-C5,120.0
C3-C4-C9,122.5
C5-C4-C9,117.4
C4-C5-C6,120.0
C5-C6-N7,123.3
C6-N7-C8,116.4
N7-C8-C9,125.2
C8-C9-C10,119.4
C8-C9-C4,117.7
C10-C9-C4,122.9
C9-C10-C11,111.9

### O=C(CS)C[C@@H](O)Br

bond,length (Å)
O1=C2,1.216
C2-C3,1.503
C3-S4,1.815
C2-C5,1.515
C5-C6,1.519
C6-O7,1.361
C6-Br8,2.015
C3-H9,1.090
C3-H10,1.085
S4-H11,1.338
C5-H12,1.092
C5-H13,1.087
C6-H14,1.083
O7-H15,0.971

angle,value (degrees)
O1-C2-C3,121.1
O1-C2-C5,120.5
C3-C2-C5,118.4
C2-C3-S4,110.0
C2-C5-C6,110.3
C5-C6-O7,114.5
C5-C6-Br8,106.5
O7-C6-Br8,111.5